Bonds broken and formed, calculated (gas phase, 298.15 K, bond dissociation enthalpies in kcal/mol, ±0.6 kcal/mol)

O=C(C=CCF)Cc1ccccc1 + [H][H] (hydrogen) -> F (hydrogen fluoride) + CC=CC(=O)Cc1ccccc1: ΔH -22.6 kcal/mol
  broken: F-C in O=C(C=CCF)Cc1ccccc1 94.2, H-H in [H][H] (hydrogen) 104.1
  formed: F-H in F (hydrogen fluoride) 136.3, C-H in CC=CC(=O)Cc1ccccc1 84.6

O=C(C=CCO)CC1CCC1 + F (hydrogen fluoride) -> OCF + C=CC(=O)CC1CCC1: ΔH 6.9 kcal/mol
  broken: C-C in O=C(C=CCO)CC1CCC1 97.7, F-H in F (hydrogen fluoride) 136.3
  formed: C-F in OCF 116.6, C-H in C=CC(=O)CC1CCC1 110.5

O=C(C=CCc1ccccc1)CC1CO1 + S (hydrogen sulfide) -> SC1CO1 (mercaptooxirane) + CC(=O)C=CCc1ccccc1: ΔH 5.6 kcal/mol
  broken: C-C in O=C(C=CCc1ccccc1)CC1CO1 89.5, S-H in S (hydrogen sulfide) 90.9
  formed: C-S in SC1CO1 (mercaptooxirane) 79.0, C-H in CC(=O)C=CCc1ccccc1 95.8